Deprotonation enthalpies of CC(=O)NC(C)COC(C)=O (calculated, isolated molecules, 298.15 K, ±2 kJ/mol)

| ion formed | atom | deprotonation enthalpy (kJ/mol) |
| --- | --- | --- |
| CC(=O)[N-]C(C)COC(C)=O | N | 1483 |
| [CH2-]C(=O)OCC(C)NC(C)=O | C | 1495 |
| [CH2-]C(=O)NC(C)COC(C)=O | C | 1558 |